# Dissociation curves of C#C/C=C/O and chloromethane (CCl), H···Cl, computed (isolated molecules, molecules kept rigid in the shapes that they have in contact, zero with the same shapes far apart, ±0.1 kcal/mol)

distance (Å)  energy (kcal/mol)
2.00          -2.3
2.20          -4.8
2.40          -5.4
2.60          -5.0
2.80          -4.4
3.10          -3.4
3.40          -2.5
3.90          -1.5
4.40          -1.0
5.40          -0.4
6.40          -0.2
8.40          -0.1